## Reaction enthalpies from bond strengths, computed (gas phase, 298.15 K, bond dissociation enthalpies in kcal/mol, ±0.5 kcal/mol)

CSCC=CF + OO → CSCC(O)=CF + O: ΔH -66.3 kcal/mol
  broken: C-H in CSCC=CF 111.9, O-O in OO 50.1
  formed: C-O in CSCC(O)=CF 109.7, H-O in O 118.6